**Vibrations of NCc1cccc(/C=C/C2CC2)c1, C12H15N (computed, gas phase, harmonic)**

Vibrational wavenumbers, cm⁻¹: 26, 34, 72, 86, 111, 141, 212, 228, 271, 302, 329, 372, 438, 469, 480, 534, 633, 643, 712, 762, 787, 800, 825, 834, 862, 878, 898, 914, 922, 930, 968, 987, 995, 1016, 1030, 1050, 1082, 1095, 1108, 1121, 1135, 1156, 1189, 1192, 1204, 1230, 1262, 1310, 1332, 1343, 1348, 1373, 1391, 1410, 1469, 1472, 1498, 1515, 1527, 1632, 1649, 1666, 1703, 3052, 3100, 3140, 3146, 3147, 3150, 3153, 3156, 3169, 3186, 3201, 3234, 3247, 3489, 3572
Zero-point energy: 151.7 kcal/mol
Entropy at 298.15 K (vibrations below 60 cm^-1 counted as 60): 470.5 J/(mol K)
Rotational constants (GHz): 1.865, 0.326, 0.290